**Conformers (calculated, isolated molecules, atoms numbered as in the SMILES, hydrogens last, machine-learned potential, ±0.1 kcal/mol)**

C=Cc1nc(C(C)(C)C)cs1

conformer	shape	ΔE (kcal/mol)
1	C1-C2-C3-N4 -180°; N4-C5-C6-C7 180°	0.00
2	C1-C2-C3-N4 0°; N4-C5-C6-C7 -180°	0.30
3	C1-C2-C3-N4 180°; N4-C5-C6-C7 0°	2.19
4	C1-C2-C3-N4 0°; N4-C5-C6-C7 0°	2.39

CC(C)[C@@H](Br)CCO

conformer	shape	ΔE (kcal/mol)
1	C1-C2-C4-Br5 -63°; C2-C4-C6-C7 178°; C4-C6-C7-O8 -51°; C6-C7-O8-H21 85°	0.00
2	C1-C2-C4-Br5 164°; C2-C4-C6-C7 168°; C4-C6-C7-O8 -62°; C6-C7-O8-H21 170°	0.27
3	C1-C2-C4-Br5 166°; C2-C4-C6-C7 -180°; C4-C6-C7-O8 -50°; C6-C7-O8-H21 86°	0.50
4	C1-C2-C4-Br5 -176°; C2-C4-C6-C7 175°; C4-C6-C7-O8 -60°; C6-C7-O8-H21 171°	0.75
5	C1-C2-C4-Br5 61°; C2-C4-C6-C7 56°; C4-C6-C7-O8 55°; C6-C7-O8-H21 175°	0.76

CC(=O)[C@@]1(OC(F)(F)F)NC[C@@]2(S(C)(=O)=O)CNCC[C@@H]21

conformer	shape	ΔE (kcal/mol)
1	C1-C2-C4-O5 46°; C2-C4-O5-C6 67°; C4-O5-C6-F7 -41°; C11-C12-S13-C14 -51°; C11 on C12 equatorial; S13 on C12 axial; C4 on C21 equatorial; hydrogen bond N18-H···O16 2.24 Å	0.00
2	C1-C2-C4-O5 42°; C2-C4-O5-C6 66°; C4-O5-C6-F7 -32°; C11-C12-S13-C14 -17°; C11 on C12 equatorial; S13 on C12 axial; C4 on C21 equatorial	3.65
3	C1-C2-C4-O5 39°; C2-C4-O5-C6 72°; C4-O5-C6-F7 -38°; C11-C12-S13-C14 75°; C11 on C12 equatorial; S13 on C12 axial; C4 on C21 equatorial; hydrogen bond N10-H···O3 2.17 Å; hydrogen bond N18-H···O16 2.22 Å	3.87
4	C1-C2-C4-O5 43°; C2-C4-O5-C6 68°; C4-O5-C6-F7 -155°; C11-C12-S13-C14 -52°	5.49
5	C1-C2-C4-O5 38°; C2-C4-O5-C6 72°; C4-O5-C6-F7 -156°; C11-C12-S13-C14 104°; C11 on C12 equatorial; S13 on C12 axial; C4 on C21 equatorial	5.68

CC(=O)[C@@]1(OC(F)(F)F)NC[C@@]2(S(C)(=O)=O)CNCC[C@H]21

conformer	shape	ΔE (kcal/mol)
1	C1-C2-C4-O5 34°; C2-C4-O5-C6 79°; C4-O5-C6-F7 81°; C11-C12-S13-C14 57°	0.00
2	C1-C2-C4-O5 28°; C2-C4-O5-C6 81°; C4-O5-C6-F7 -41°; C11-C12-S13-C14 173°; C11 on C12 equatorial; S13 on C12 axial; C4 on C21 axial; hydrogen bond N10-H···O3 2.17 Å	0.79
3	C1-C2-C4-O5 -65°; C2-C4-O5-C6 -55°; C4-O5-C6-F7 -47°; C11-C12-S13-C14 180°; C11 on C12 equatorial; S13 on C12 axial; C4 on C21 axial	1.87
4	C1-C2-C4-O5 -118°; C2-C4-O5-C6 68°; C4-O5-C6-F7 179°; C11-C12-S13-C14 -146°; C11 on C12 axial; S13 on C12 equatorial; C4 on C21 equatorial	2.97
5	C1-C2-C4-O5 -26°; C2-C4-O5-C6 -80°; C4-O5-C6-F7 160°; C11-C12-S13-C14 72°	3.07

CC(=O)[C@@]1(OC(F)(F)F)NC[C@]2(S(C)(=O)=O)CNCC[C@@H]21

conformer	shape	ΔE (kcal/mol)
1	C1-C2-C4-O5 33°; C2-C4-O5-C6 79°; C4-O5-C6-F7 -39°; C11-C12-S13-C14 49°; hydrogen bond N10-H···O3 2.17 Å	0.00
2	C1-C2-C4-O5 30°; C2-C4-O5-C6 81°; C4-O5-C6-F7 -159°; C11-C12-S13-C14 50°	0.35
3	C1-C2-C4-O5 37°; C2-C4-O5-C6 77°; C4-O5-C6-F7 83°; C11-C12-S13-C14 -71°	1.01
4	C1-C2-C4-O5 -143°; C2-C4-O5-C6 74°; C4-O5-C6-F7 -35°; C11-C12-S13-C14 170°	1.32
5	C1-C2-C4-O5 33°; C2-C4-O5-C6 77°; C4-O5-C6-F7 -39°; C11-C12-S13-C14 42°; hydrogen bond N10-H···O3 2.13 Å	2.31

COCCN(C=O)C[Si](C)(C)C

conformer	shape	ΔE (kcal/mol)
1	C1-O2-C3-C4 -180°; O2-C3-C4-N5 65°; C3-C4-N5-C6 104°; C4-N5-C6-O7 -179°; C4-N5-C8-Si9 116°	0.00
2	C1-O2-C3-C4 175°; O2-C3-C4-N5 -67°; C3-C4-N5-C6 91°; C4-N5-C6-O7 -174°; C4-N5-C8-Si9 -97°	1.20
3	C1-O2-C3-C4 176°; O2-C3-C4-N5 -66°; C3-C4-N5-C6 -83°; C4-N5-C6-O7 -2°; C4-N5-C8-Si9 85°	1.32
4	C1-O2-C3-C4 179°; O2-C3-C4-N5 -70°; C3-C4-N5-C6 -98°; C4-N5-C6-O7 178°; C4-N5-C8-Si9 91°	1.53
5	C1-O2-C3-C4 -180°; O2-C3-C4-N5 -174°; C3-C4-N5-C6 -97°; C4-N5-C6-O7 177°; C4-N5-C8-Si9 93°	1.81